# Effects of one substituent, computed (gas phase, 298.15 K, ±0.5 kcal/mol)

## Bond dissociation enthalpy

substituent	molecule	product	bond dissociation enthalpy (kcal/mol)
acetyl	CC(=O)c1cccc(CCC2CC2)c1	CC(=O)c1[c]c(CCC2CC2)ccc1 + [H]	111.7
cyclopropyl	c1cc(CCC2CC2)cc(C2CC2)c1	[c]1c(CCC2CC2)cccc1C1CC1 + [H]	111.8
hydroxymethyl	OCc1cccc(CCC2CC2)c1	OCc1[c]c(CCC2CC2)ccc1 + [H]	112.9
methoxycarbonyl	COC(=O)c1cccc(CCC2CC2)c1	COC(=O)c1[c]c(CCC2CC2)ccc1 + [H]	113.7
bromo	Brc1cccc(CCC2CC2)c1	Brc1[c]c(CCC2CC2)ccc1 + [H]	113.8

## Deprotonation enthalpy

substituent	molecule	product	deprotonation enthalpy (kcal/mol)
nitro	COC(=O)CCCC[N+](=O)[O-]	COC(=O)CCC[CH-][N+](=O)[O-]	351.4
formyl	COC(=O)CCCCC=O	COC(=O)CCC[CH-]C=O	358.0
acetyl	COC(=O)CCCCC(C)=O	COC(=O)CCC[CH-]C(C)=O	362.4
methylsulfonyl	COC(=O)CCCCS(C)(=O)=O	COC(=O)CCC[CH-]S(C)(=O)=O	365.8
carbamoyl	COC(=O)CCCCC(N)=O	COC(=O)CCC[CH-]C(N)=O	371.4

substituent	molecule	product	deprotonation enthalpy (kcal/mol)
acetamido	CC(=O)NC(C)C(=O)O	CC(=O)NC(C)C(=O)[O-]	331.9
4-nitrophenyl	CC(C(=O)O)c1ccc([N+](=O)[O-])cc1	CC(C(=O)[O-])c1ccc([N+](=O)[O-])cc1	332.2
trifluoromethoxy	CC(OC(F)(F)F)C(=O)O	CC(OC(F)(F)F)C(=O)[O-]	333.0
methylthio	CSC(C)C(=O)O	CSC(C)C(=O)[O-]	340.2
H	propionic acid (CCC(=O)O)	CCC(=O)[O-]	347.4